# Calculated electron affinities of radicals (isolated molecules, 298.15 K, ±0.5 kcal/mol)

radical,anion,electron affinity (kcal/mol)
[C]#CC(C)COC(C)=O,[C-]#CC(C)COC(C)=O,71.4
C#CC(C)COC([CH2])=O,C#CC(C)COC([CH2-])=O,45.1
N#C[CH]C=C(c1ccc(F)cc1)C1CC1,N#C[CH-]C=C(c1ccc(F)cc1)C1CC1,46.9